## Effects of one substituent (calculated, gas phase, 298.15 K, ±1.9 kJ/mol)

### Bond dissociation enthalpy

substituent      molecule              product                       bond dissociation enthalpy (kJ/mol)
tert-butyl       CC(CCl)CC(C)(C)C      C[C](CCl)CC(C)(C)C + [H]      388.7
bromo            CC(CCl)CBr            C[C](CCl)CBr + [H]            394.5
methylsulfonyl   CC(CCl)CS(C)(=O)=O    C[C](CCl)CS(C)(=O)=O + [H]    395.8
methylthio       CSCC(C)CCl            CSC[C](C)CCl + [H]            396.4
isopropyl        CC(C)CC(C)CCl         C[C](CCl)CC(C)C + [H]         396.7
dimethylamino    CC(CCl)CN(C)C         C[C](CCl)CN(C)C + [H]         396.9
mercapto         CC(CS)CCl             C[C](CS)CCl + [H]             396.9
benzyl           CC(CCl)CCc1ccccc1     C[C](CCl)CCc1ccccc1 + [H]     397.1
H                CC(C)CCl              C[C](C)CCl + [H]              397.1
ethyl            CCCC(C)CCl            CCC[C](C)CCl + [H]            397.8
methyl           CCC(C)CCl             CC[C](C)CCl + [H]             397.8
cyclopropyl      CC(CCl)CC1CC1         C[C](CCl)CC1CC1 + [H]         398.1
aminomethyl      CC(CCl)CCN            C[C](CCl)CCN + [H]            398.3
carbamoyl        CC(CCl)CC(N)=O        C[C](CCl)CC(N)=O + [H]        398.9
amino            CC(CN)CCl             C[C](CN)CCl + [H]             399.1
hydroxymethyl    CC(CCl)CCO            C[C](CCl)CCO + [H]            399.5
vinyl            C=CCC(C)CCl           C=CC[C](C)CCl + [H]           399.9
phenyl           CC(CCl)Cc1ccccc1      C[C](CCl)Cc1ccccc1 + [H]      400.1
hydroxy          CC(CO)CCl             C[C](CO)CCl + [H]             401.2
acetamido        CC(=O)NCC(C)CCl       C[C](CCl)CNC(C)=O + [H]       402.0
acetoxy          CC(=O)OCC(C)CCl       C[C](CCl)COC(C)=O + [H]       402.4
chloro           CC(CCl)CCl            C[C](CCl)CCl + [H]            402.6
trifluoromethyl  CC(CCl)CC(F)(F)F      C[C](CCl)CC(F)(F)F + [H]      403.1
methoxy          COCC(C)CCl            COC[C](C)CCl + [H]            403.5
formyl           CC(CCl)CC=O           C[C](CCl)CC=O + [H]           403.7
ethynyl          C#CCC(C)CCl           C#CC[C](C)CCl + [H]           403.8
nitro            CC(CCl)C[N+](=O)[O-]  C[C](CCl)C[N+](=O)[O-] + [H]  404.1
methoxycarbonyl  COC(=O)CC(C)CCl       COC(=O)C[C](C)CCl + [H]       404.5
fluoro           CC(CF)CCl             C[C](CF)CCl + [H]             404.6
acetyl           CC(=O)CC(C)CCl        C[C](CCl)CC(C)=O + [H]        405.0
carboxy          CC(CCl)CC(=O)O        C[C](CCl)CC(=O)O + [H]        405.2
cyano            CC(CCl)CC#N           C[C](CCl)CC#N + [H]           406.4

substituent      molecule                  product                           bond dissociation enthalpy (kJ/mol)
tert-butyl       CC(C)(C)c1ccnc(Br)n1      CC(C)(C)c1c[c]nc(Br)n1 + [H]      449.2
isopropyl        CC(C)c1ccnc(Br)n1         CC(C)c1c[c]nc(Br)n1 + [H]         449.5
ethyl            CCc1ccnc(Br)n1            CCc1c[c]nc(Br)n1 + [H]            449.7
H                Brc1ncccn1                Brc1n[c]ccn1 + [H]                449.7
aminomethyl      NCc1ccnc(Br)n1            NCc1c[c]nc(Br)n1 + [H]            449.9
benzyl           Brc1nccc(Cc2ccccc2)n1     Brc1n[c]cc(Cc2ccccc2)n1 + [H]     450.3
cyclopropyl      Brc1nccc(C2CC2)n1         Brc1n[c]cc(C2CC2)n1 + [H]         450.4
vinyl            C=Cc1ccnc(Br)n1           C=Cc1c[c]nc(Br)n1 + [H]           450.4
phenyl           Brc1nccc(-c2ccccc2)n1     Brc1n[c]cc(-c2ccccc2)n1 + [H]     450.6
dimethylamino    CN(C)c1ccnc(Br)n1         CN(C)c1c[c]nc(Br)n1 + [H]         451.5
ethynyl          C#Cc1ccnc(Br)n1           C#Cc1c[c]nc(Br)n1 + [H]           451.6
acetyl           CC(=O)c1ccnc(Br)n1        CC(=O)c1c[c]nc(Br)n1 + [H]        451.9
bromo            Brc1ccnc(Br)n1            Brc1c[c]nc(Br)n1 + [H]            452.2
methoxycarbonyl  COC(=O)c1ccnc(Br)n1       COC(=O)c1c[c]nc(Br)n1 + [H]       452.2
mercapto         Sc1ccnc(Br)n1             Sc1c[c]nc(Br)n1 + [H]             452.2
methylsulfonyl   CS(=O)(=O)c1ccnc(Br)n1    CS(=O)(=O)c1c[c]nc(Br)n1 + [H]    452.5
formyl           O=Cc1ccnc(Br)n1           O=Cc1c[c]nc(Br)n1 + [H]           452.5
amino            Nc1ccnc(Br)n1             Nc1c[c]nc(Br)n1 + [H]             452.5
methylthio       CSc1ccnc(Br)n1            CSc1c[c]nc(Br)n1 + [H]            452.5
trifluoromethyl  FC(F)(F)c1ccnc(Br)n1      FC(F)(F)c1c[c]nc(Br)n1 + [H]      452.7
carbamoyl        NC(=O)c1ccnc(Br)n1        NC(=O)c1c[c]nc(Br)n1 + [H]        453.1
hydroxymethyl    OCc1ccnc(Br)n1            OCc1c[c]nc(Br)n1 + [H]            453.2
chloro           Clc1ccnc(Br)n1            Clc1c[c]nc(Br)n1 + [H]            453.2
cyano            N#Cc1ccnc(Br)n1           N#Cc1c[c]nc(Br)n1 + [H]           453.4
acetamido        CC(=O)Nc1ccnc(Br)n1       CC(=O)Nc1c[c]nc(Br)n1 + [H]       454.1
carboxy          O=C(O)c1ccnc(Br)n1        O=C(O)c1c[c]nc(Br)n1 + [H]        454.6
acetoxy          CC(=O)Oc1ccnc(Br)n1       CC(=O)Oc1c[c]nc(Br)n1 + [H]       454.6
methoxy          COc1ccnc(Br)n1            COc1c[c]nc(Br)n1 + [H]            455.0
hydroxy          Oc1ccnc(Br)n1             Oc1c[c]nc(Br)n1 + [H]             455.1
fluoro           Fc1ccnc(Br)n1             Fc1c[c]nc(Br)n1 + [H]             455.7
nitro            O=[N+]([O-])c1ccnc(Br)n1  O=[N+]([O-])c1c[c]nc(Br)n1 + [H]  455.9

### Proton affinity

substituent       molecule                        product                             proton affinity (kJ/mol)
cyano             N#Cn1ccnn1                      N#Cn1ccn[nH+]1                      769.3
fluoro            Fn1ccnn1                        Fn1ccn[nH+]1                        789.3
trifluoromethyl   FC(F)(F)n1ccnn1                 FC(F)(F)n1ccn[nH+]1                 804.6
trifluoromethoxy  FC(F)(F)On1ccnn1                FC(F)(F)On1ccn[nH+]1                808.7
formyl            O=Cn1ccnn1                      O=Cn1ccn[nH+]1                      814.3
carboxy           O=C(O)n1ccnn1                   O=C(O)n1ccn[nH+]1                   826.6
cyanomethyl       N#CCn1ccnn1                     N#CCn1ccn[nH+]1                     826.6
hydroxy           On1ccnn1                        On1ccn[nH+]1                        828.0
carbamoyl         NC(=O)n1ccnn1                   NC(=O)n1ccn[nH+]1                   829.7
fluoromethyl      FCn1ccnn1                       FCn1ccn[nH+]1                       833.5
ethynyl           C#Cn1ccnn1                      C#Cn1ccn[nH+]1                      834.9
H                 c1c[nH]nn1                      c1c[nH][nH+]n1                      840.4
chloromethyl      ClCn1ccnn1                      ClCn1ccn[nH+]1                      841.8
4-nitrophenyl     O=[N+]([O-])c1ccc(-n2ccnn2)cc1  O=[N+]([O-])c1ccc(-n2ccn[nH+]2)cc1  845.0
methylsulfonyl    CS(=O)(=O)n1ccnn1               CS(=O)(=O)n1ccn[nH+]1               845.5
methoxy           COn1ccnn1                       COn1ccn[nH+]1                       848.0
mercapto          Sn1ccnn1                        Sn1ccn[nH+]1                        850.5
phenoxy           c1ccc(On2ccnn2)cc1              c1ccc(On2ccn[nH+]2)cc1              854.1
amino             Nn1ccnn1                        Nn1ccn[nH+]1                        854.5
oxiranyl          c1cn(C2CO2)nn1                  c1cn(C2CO2)[nH+]n1                  862.1
2-furyl           c1coc(-n2ccnn2)c1               c1coc(-n2ccn[nH+]2)c1               865.1
methylthio        CSn1ccnn1                       CSn1ccn[nH+]1                       867.8
methoxymethyl     COCn1ccnn1                      COCn1ccn[nH+]1                      869.4
silyl             [SiH3]n1ccnn1                   [SiH3]n1ccn[nH+]1                   869.8
4-chlorophenyl    Clc1ccc(-n2ccnn2)cc1            Clc1ccc(-n2ccn[nH+]2)cc1            871.5
propargyl         C#CCn1ccnn1                     C#CCn1ccn[nH+]1                     871.6
isopropenyl       C=C(C)n1ccnn1                   C=C(C)n1ccn[nH+]1                   871.7
ethyl             CCn1ccnn1                       CCn1ccn[nH+]1                       876.5
carboxymethyl     O=C(O)Cn1ccnn1                  O=C(O)Cn1ccn[nH+]1                  876.9
phenyl            c1ccc(-n2ccnn2)cc1              c1ccc(-n2ccn[nH+]2)cc1              882.9
cyclopropyl       c1cn(C2CC2)nn1                  c1cn(C2CC2)[nH+]n1                  884.0
isopropyl         CC(C)n1ccnn1                    CC(C)n1ccn[nH+]1                    885.0
2-oxopropyl       CC(=O)Cn1ccnn1                  CC(=O)Cn1ccn[nH+]1                  885.8
4-methylphenyl    Cc1ccc(-n2ccnn2)cc1             Cc1ccc(-n2ccn[nH+]2)cc1             891.5
tert-butyl        CC(C)(C)n1ccnn1                 CC(C)(C)n1ccn[nH+]1                 893.2
dihydroxyboryl    OB(O)n1ccnn1                    OB(O)n1ccn[nH+]1                    900.4
4-aminophenyl     Nc1ccc(-n2ccnn2)cc1             Nc1ccc(-n2ccn[nH+]2)cc1             907.1
trimethylsilyl    C[Si](C)(C)n1ccnn1              C[Si](C)(C)n1ccn[nH+]1              910.9